Calculated geometry and vibrations (gas phase, Å, at the energy minimum)

CN(C)C/C(=N/O)c1cc[nH]c1, C8H13N3O

25
CN(C)C/C(=N/O)c1cc[nH]c1
C -0.7903 1.3397 1.1023
H -0.5220 -1.4925 -1.7967
C -0.9031 1.9406 2.3244
H -1.5231 -0.1300 -1.2629
C -0.5370 -0.5905 -1.1681
C 1.7888 -0.1834 -1.5872
N -0.6918 0.9801 3.2820
H -0.2612 -1.1029 3.2808
H 2.5033 0.5729 -1.9080
H 0.8427 1.6045 -3.2492
C -0.3413 -1.0275 0.2606
H 1.8756 -1.0549 -2.2547
H -0.8630 1.8241 0.1457
N 0.4526 0.3860 -1.6033
N -0.0679 -2.2806 0.3693
H 2.0479 -0.4996 -0.5793
H -1.1036 2.9614 2.5938
C -0.4454 -0.2234 2.6976
H -0.8701 1.3008 -2.9353
H -0.7105 1.1375 4.2713
C 0.1219 0.8507 -2.9368
H 0.2776 -3.6190 1.6032
C -0.4992 -0.0457 1.3234
O 0.0887 -2.6841 1.7056
H 0.1303 0.0360 -3.6786

Vibrational wavenumbers, cm⁻¹: 44, 56, 80, 115, 191, 221, 254, 267, 295, 326, 343, 382, 408, 427, 465, 512, 569, 586, 641, 677, 716, 744, 821, 865, 879, 903, 934, 962, 1027, 1060, 1071, 1080, 1102, 1123, 1163, 1166, 1191, 1216, 1258, 1304, 1308, 1353, 1379, 1396, 1428, 1443, 1471, 1476, 1491, 1492, 1504, 1506, 1518, 1526, 1591, 1681, 2936, 2945, 2965, 3059, 3071, 3084, 3120, 3133, 3265, 3283, 3317, 3690, 3843
Zero-point energy: 554.6 kJ/mol
Entropy at 298.15 K (vibrations below 60 cm^-1 counted as 60): 451.0 J/(mol K)
Rotational constants (GHz): 1.300, 0.707, 0.509

CN(C)CC(=O)[C@@H]1CCCN1, C8H16N2O

27
CN(C)CC(=O)[C@@H]1CCCN1
H -0.9012 1.6605 -2.1229
C -1.6367 -0.0853 -2.8751
C -0.2240 0.9594 2.6145
C -0.4549 -1.0402 -2.7384
C -0.3510 -1.1773 -1.2221
H -1.3431 0.1428 0.1863
H 2.0310 -0.1712 0.4635
H 0.4455 -0.5720 -3.1403
H 0.4398 1.6669 3.1335
H 0.6304 -1.4981 -0.8772
C 0.5051 1.0306 -0.3508
H 0.7404 -1.2724 3.5605
C 1.3201 0.5663 0.8453
H -0.6018 -1.9958 -3.2393
O 0.8866 1.9684 -1.0178
H -0.8548 1.5275 1.9316
H 1.8800 -1.5969 2.2504
H 1.9064 1.4258 1.2016
H -1.6861 0.4231 -3.8358
H 2.1136 -0.1812 3.2982
N -1.4782 0.8941 -1.7933
H -0.8646 0.4791 3.3516
N 0.5236 -0.0520 1.8854
C -0.7376 0.2397 -0.7141
C 1.3628 -0.8099 2.7966
H -2.5727 -0.6317 -2.7366
H -1.0787 -1.9001 -0.8552

Vibrational wavenumbers, cm⁻¹: 31, 44, 82, 103, 139, 208, 258, 266, 294, 315, 342, 387, 396, 506, 553, 586, 612, 722, 766, 832, 891, 900, 920, 934, 953, 990, 995, 1051, 1072, 1077, 1100, 1123, 1142, 1179, 1185, 1200, 1216, 1219, 1271, 1289, 1305, 1314, 1318, 1346, 1364, 1370, 1384, 1446, 1464, 1484, 1491, 1492, 1498, 1503, 1506, 1507, 1520, 1520, 1761, 2950, 2955, 2967, 3030, 3048, 3057, 3064, 3077, 3079, 3080, 3105, 3110, 3120, 3124, 3127, 3497
Zero-point energy: 634.8 kJ/mol
Entropy at 298.15 K (vibrations below 60 cm^-1 counted as 60): 445.0 J/(mol K)
Rotational constants (GHz): 2.049, 0.650, 0.600

CN(C)CC(=O)N[C@@](N)(c1nc[nH]n1)P(C)C, C9H19N6OP

36
CN(C)CC(=O)N[C@@](N)(c1nc[nH]n1)P(C)C
H -2.0136 -3.2437 0.2169
O 2.1699 0.2960 -1.4686
N -1.4372 -0.5839 1.8802
H -0.7077 3.3947 -2.0357
C 0.4149 -2.1679 -2.4466
H 2.1958 2.7304 -0.0014
H -0.1653 -2.6081 -3.2587
N -0.1086 -2.3408 2.4000
C -1.2565 -3.3122 -0.5627
P -0.7807 -1.6413 -1.1594
H -1.8676 3.1373 -0.7129
C 1.3830 2.4074 -0.6541
H -0.6788 4.6621 0.6822
H -0.3864 -3.8490 -0.1836
H 2.0338 -1.9104 1.1926
N 0.6296 0.2912 0.2129
C 0.2674 4.3111 0.2741
H -0.0258 0.9012 0.6865
H 2.2189 -1.6062 -0.4168
H -1.6834 -3.8592 -1.4036
H 0.9650 -1.3117 -2.8281
H 0.5479 4.9701 -0.5607
C 1.4257 0.8871 -0.6949
N 1.5838 -1.9619 0.2872
H -1.1008 -2.7543 4.1424
H 1.6126 2.7610 -1.6680
H -1.0396 1.7558 -1.4313
N 0.1289 2.9255 -0.1393
C 0.3912 -1.1579 0.2740
H -2.6576 -0.7675 3.6279
C -1.8367 -1.1058 3.0206
H 1.1137 -2.9103 -2.0630
H 1.0286 4.3897 1.0481
C -0.9247 2.7985 -1.1375
N -1.0596 -2.1502 3.3424
C -0.3800 -1.3770 1.5390

Vibrational wavenumbers, cm⁻¹: 24, 38, 53, 63, 68, 99, 108, 116, 172, 200, 210, 240, 242, 251, 257, 266, 273, 301, 318, 335, 352, 368, 389, 397, 411, 488, 525, 552, 573, 607, 678, 692, 711, 720, 729, 791, 822, 842, 872, 875, 887, 897, 918, 977, 977, 992, 1000, 1008, 1070, 1076, 1081, 1104, 1125, 1173, 1176, 1190, 1209, 1270, 1286, 1303, 1306, 1312, 1320, 1324, 1355, 1377, 1447, 1459, 1466, 1470, 1475, 1485, 1487, 1489, 1494, 1495, 1506, 1509, 1520, 1541, 1562, 1657, 1726, 2954, 2959, 2985, 3028, 3034, 3077, 3080, 3081, 3118, 3120, 3126, 3127, 3128, 3154, 3270, 3490, 3527, 3581, 3678
Zero-point energy: 789.8 kJ/mol
Entropy at 298.15 K (vibrations below 60 cm^-1 counted as 60): 588.0 J/(mol K)
Rotational constants (GHz): 0.560, 0.327, 0.256

CN(C)CC(=O)N[C@@]12O[C@@H](C(C)(C)CS(N)(=O)=O)C[C@]1(C)[N@]2CN, C14H29N5O4S

53
CN(C)CC(=O)N[C@@]12O[C@@H](C(C)(C)CS(N)(=O)=O)C[C@]1(C)[N@]2CN
H 3.1586 1.6112 -3.6328
H 0.2104 -0.3203 -2.6453
H -2.4873 4.4426 -0.9851
C -0.9396 -2.4492 2.1820
H -0.0626 -3.9326 -2.3568
H 2.2199 -0.1929 3.0720
O 3.5798 -0.0373 -1.8060
O -0.4956 -1.2178 -0.3750
O 1.6012 1.1222 -0.8469
H 0.2902 -2.9516 -3.7803
H -3.1290 5.0684 0.5482
C 0.6232 -2.1111 -0.4623
H -0.1914 -3.0425 2.7086
H -1.1014 2.7399 2.5514
S 2.2528 0.4785 -1.9483
C 2.4090 -2.9465 -2.0080
H -0.5937 4.3709 2.0980
C -0.3877 -0.4297 0.7823
C -2.2444 4.6358 0.0583
C 1.1942 -0.7868 -2.6059
H 1.9251 2.4641 -2.8741
H 0.9876 1.0221 2.7322
C 1.6310 -1.6933 0.6245
H -2.2557 4.0840 2.6586
H -0.5018 1.5954 0.2607
H -2.0489 -2.0822 3.8202
H 1.5527 -0.9300 -3.6260
H 2.6844 -3.1009 -3.0521
C 0.8820 -0.7013 1.4853
O -3.0950 0.0939 1.2357
H 2.5106 -1.1999 0.2129
H -1.1189 -2.8943 1.2033
N -2.1860 -2.4971 2.9071
H -1.4412 5.3698 0.0968
H -2.8451 -1.8933 2.4276
H 3.2332 -2.4395 -1.5145
N -1.0189 0.8170 0.6408
C 1.6649 0.3039 2.2749
N -1.8060 3.4059 0.6956
H 0.2692 -3.1201 -0.2332
H -3.6608 2.5761 1.3587
C 0.0265 -2.9097 -2.7227
H 2.3688 0.8314 1.6330
H 1.9777 -2.5617 1.1850
H -0.9425 -2.4228 -2.6207
H -3.2900 2.3973 -0.3563
C -2.8483 2.3966 0.6419
N -0.4272 -1.0838 2.0567
H 2.2756 -3.9285 -1.5514
C 1.1016 -2.1619 -1.9214
C -2.3419 0.9839 0.8844
N 2.2533 1.5625 -3.1881
C -1.4223 3.6652 2.0763

Vibrational wavenumbers, cm⁻¹: 20, 34, 38, 53, 66, 76, 77, 97, 111, 113, 132, 142, 158, 166, 181, 190, 206, 219, 229, 242, 248, 257, 262, 278, 281, 286, 310, 312, 335, 355, 364, 376, 395, 400, 420, 425, 451, 483, 496, 502, 510, 518, 561, 578, 588, 608, 631, 666, 672, 713, 754, 775, 797, 817, 859, 883, 891, 898, 926, 943, 952, 956, 972, 975, 996, 997, 1017, 1029, 1049, 1071, 1078, 1087, 1089, 1102, 1120, 1124, 1158, 1166, 1175, 1179, 1186, 1197, 1210, 1220, 1227, 1250, 1256, 1268, 1271, 1305, 1313, 1318, 1323, 1346, 1369, 1378, 1392, 1395, 1403, 1412, 1415, 1426, 1429, 1439, 1445, 1464, 1476, 1485, 1493, 1494, 1496, 1497, 1500, 1504, 1506, 1510, 1512, 1515, 1519, 1523, 1551, 1592, 1687, 1756, 2955, 2960, 2985, 3018, 3031, 3036, 3039, 3047, 3062, 3063, 3075, 3078, 3083, 3100, 3101, 3109, 3111, 3113, 3122, 3125, 3128, 3129, 3137, 3150, 3487, 3537, 3566, 3588, 3650
Zero-point energy: 1193.4 kJ/mol
Entropy at 298.15 K (vibrations below 60 cm^-1 counted as 60): 727.0 J/(mol K)
Rotational constants (GHz): 0.280, 0.186, 0.140